## Reaction enthalpies from bond strengths (computed, isolated molecules, 298.15 K, bond dissociation enthalpies in kcal/mol, from a machine-learned potential, ±0.5 kcal/mol)

NCN1CCN(F)CC1 + ClCl → NCN1CCN(F)CC1Cl + Cl
Broken: C-H in NCN1CCN(F)CC1 92.4, Cl-Cl in ClCl 57.8
Formed: C-Cl in NCN1CCN(F)CC1Cl 79.4, H-Cl in Cl 103.0
ΔH = 150.2 - 182.4 = -32.2 kcal/mol

NCN1CCN(S)CC1 + [H][H] → N + CN1CCN(S)CC1
Broken: N-C in NCN1CCN(S)CC1 81.0, H-H in [H][H] 104.1
Formed: N-H in N 107.2, C-H in CN1CCN(S)CC1 91.1
ΔH = 185.1 - 198.3 = -13.2 kcal/mol